Reaction thermochemistry, calculated (gas phase, 298.15 K, from a machine-learned potential, ±3 kJ/mol):

reaction,ΔH (kJ/mol),ΔG (kJ/mol)
CN(CO)C(=O)CC(C)(C)C + ClCl ⇌ CN(CO)C(=O)CC(C)(C)CCl + Cl,-125.9,-122.6
CN(CO)C(=O)CC(C)(C)C + ClCl ⇌ CN(CO)C(=O)C(Cl)C(C)(C)C + Cl,-113.6,-109.7
CN(CO)C(=O)CC(F)F + C ⇌ CCC(=O)N(C)CO + FCF,30.4,23.2
CN(CO)C(=O)CC(F)F ⇌ CN(C=O)C(=O)CC(F)F + [H][H],37.6,2.2
CN(CO)C(=O)CC(N)=O + ClCl ⇌ NC(=O)CC(=O)N(CO)CCl + Cl,-115.7,-110.1
CN(CO)C(=O)CC(N)=O + C ⇌ CCC(=O)N(C)CO + NC=O,46.7,34.5
CN(CO)C(=O)CCN ⇌ CN(C=O)C(=O)CCN + [H][H],34.4,-1.5
CN(CO)C(=O)CCN + ClCl ⇌ CN(CO)C(=O)C(Cl)CN + Cl,-109.7,-107.1
CN(CO)C(=O)CCc1ccccc1 + C ⇌ CCCc1ccccc1 + CN(C=O)CO,35.9,22.5
CN(CO)C(=O)CCc1ccccc1 + ClCl ⇌ O=C(CCc1ccccc1)N(CO)CCl + Cl,-127.6,-123.2
CN(CO)C(=O)CCl + C ⇌ CCCl + CN(C=O)CO,11.9,4.0
CN(CO)C(=O)CCl + O ⇌ CN(CO)C(=O)CO + Cl,3.4,7.1
CN(CO)C(=O)CN + O ⇌ CNCO + NCC(=O)O,27.9,18.1
CN(CO)C(=O)CN + ClCl ⇌ CN(C(=O)CN)C(O)Cl + Cl,-134.2,-132.2
CN(CO)C(=O)CO + O ⇌ CNCO + O=C(O)CO,32.1,25.2
CN(CO)C(=O)CO ⇌ CN(C=O)C(=O)CO + [H][H],38.7,2.7
CN(CO)C(=O)CS + C ⇌ CCS + CN(C=O)CO,26.3,16.4
CN(CO)C(=O)CS ⇌ CN(C=O)C(=O)CS + [H][H],39.6,2.3
CN(CO)C(=O)Cc1ccc(C(F)(F)F)cc1 + C ⇌ CCc1ccc(C(F)(F)F)cc1 + CN(C=O)CO,26.7,13.6
CN(CO)C(=O)Cc1ccc(C(F)(F)F)cc1 + O ⇌ CNCO + O=C(O)Cc1ccc(C(F)(F)F)cc1,29.7,20.4
CN(CS(C)(=O)=O)C(=O)CC(C)(C)C + ClCl ⇌ CN(CS(C)(=O)=O)C(=O)C(Cl)C(C)(C)C + Cl,-103.7,-97.2